# Enthalpies of isomers (computed, gas phase, 298.15 K)

## C13H12FNO2 (±0.012 eV)

| isomer | relative enthalpy (eV) |
| --- | --- |
| C=C/C=C(\C(=O)NC(C)=O)c1ccc(F)cc1 | 0.000 |
| C=C/C=C(/C(=O)NC(C)=O)c1ccc(F)cc1 | 0.016 |

## C6H3FN2 (±0.018 eV)

| isomer | relative enthalpy (eV) |
| --- | --- |
| N#Cc1ccc(F)nc1 | 0.000 |
| N#Cc1cccnc1F | 0.070 |
| N#Cc1cc(F)ccn1 | 0.268 |
| N#Cc1cncc(F)c1 | 0.318 |
| N#Cc1ncccc1F | 0.391 |
| N#Cc1ccncc1F | 0.393 |
| C#Cc1cnc(F)nc1 | 1.456 |
| C#Cc1ccnc(F)n1 | 1.492 |
| C#Cc1nccc(F)n1 | 1.598 |
| C#Cc1cnc(F)cn1 | 1.807 |
| C#Cc1ncc(F)cn1 | 1.978 |
| C#Cc1ccc(F)nn1 | 2.629 |

## C5H10BFO (±0.016 eV)

| isomer | relative enthalpy (eV) |
| --- | --- |
| CC(=O)CBCCF | 0.000 |
| CC(=O)CCBCF | 0.236 |

## C13H23NO4S (±0.04 eV)

| isomer | relative enthalpy (eV) |
| --- | --- |
| CC(=O)[C@@H]1CC[C@H]2NCC[C@H](S(C)(=O)=O)O[C@H]2CC1 | 0.000 |
| COC(C)(C)[C@]1(C(C)=O)[C@@]2(O)CNS[C@H]2[C@]1(C)OC | 1.228 |

## C10H14N2O3S (±0.03 eV)

| isomer | relative enthalpy (eV) |
| --- | --- |
| CC(C)c1cc(S(C)(=O)=O)cc(C(N)=O)n1 | 0.000 |
| CCCNS(=O)(=O)c1cccc(C(N)=O)c1 | 0.127 |
| CS(=O)(=O)c1cccc(NC(=O)CCN)c1 | 0.292 |
| CS(=O)(=O)CNC(=O)c1cccc(CN)c1 | 0.362 |
| CS(=O)(=O)c1cccc(C(=O)NCCN)c1 | 0.403 |
| CC(=O)CNS(=O)(=O)c1cccc(CN)c1 | 0.864 |
| O=S(=O)(Nc1cccnc1)C1CCOCC1 | 1.181 |
| C[C@H]1OCN[C@@H]1NS(=O)(=O)c1ccccc1 | 1.194 |

## C13H17O3P (±0.012 eV)

| isomer | relative enthalpy (eV) |
| --- | --- |
| COc1ccc(CC(=O)/C=C(\O)P(C)C)cc1 | 0.000 |
| COc1ccc(CC(=O)/C=C(/O)P(C)C)cc1 | 0.436 |

## C10H17NO2S (±0.03 eV)

| isomer | relative enthalpy (eV) |
| --- | --- |
| O=C(O)[C@H]1CCC[C@H]2NCCC[C@@H]2S1 | 0.000 |
| COC(=O)[C@]1(C)CC[C@H]2NCSC[C@@H]21 | 0.326 |
| COC(=O)[C@H]1CCCC[C@@H]2SCN[C@@H]21 | 0.410 |
| CCO[C@H]1C[C@@H]2CCN[C@H](C=O)[C@H]2S1 | 1.130 |
| C=C[C@H]1C[C@@]2(S(C)(=O)=O)CCC[C@H]2N1 | 1.258 |
| C=C[C@@H](C[C@@H](C=C)NC(C)=O)[S@@](C)=O | 1.900 |
| O=C[C@]12CC[C@@H](CO)NCS[C@H]1CC2 | 1.949 |
| O/N=C/OC[C@H]1CC[C@H]2SCCC[C@H]12 | 2.227 |
| C=CN[C@H](C)[C@@]1(SC)CC[C@H]2O[C@H]2O1 | 2.376 |
| C=C[C@H](N/C=C/C1CCC1)S(C)(=O)=O | 2.927 |
| CCNC[C@H]1SCC[C@]23OC[C@H]2[C@]13O | 2.983 |
| CS[C@]1(/C=N/O)C[C@H]2[C@H](C)[C@H]2CCO1 | 3.366 |

## C4H9O5P (±0.02 eV)

| isomer | relative enthalpy (eV) |
| --- | --- |
| CCCC(=O)OP(=O)(O)O | 0.000 |
| CCC(=O)COP(=O)(O)O | 0.528 |
| O=P(O)(O)O/C=C\CCO | 1.205 |
| COC/C=C\OP(=O)(O)O | 1.708 |